Computed tautomers (isolated molecules, 298.15 K, machine-learned potential, ±0.7 kcal/mol)

tautomer A	tautomer B	ΔH (A to B) (kcal/mol)	ΔG (A to B) (kcal/mol)	B at equilibrium (%)
CS(=O)(=O)c1cccc(NC=[N+]([O-])O)c1	CS(=O)(=O)c1cccc(NC[N+](=O)[O-])c1	-10.4	-9.5	>99